**Electron affinities of radicals, calculated (isolated molecules, 298.15 K, machine-learned potential, ±0.019 eV)**

radical	anion	electron affinity (eV)
CC(Cl)C[CH]C=O	CC(Cl)C[CH-]C=O	2.165